Enthalpies of isomers of C6H9FO2, computed (gas phase, 298.15 K, ±0.008 eV)

| isomer | relative enthalpy (eV) |
| --- | --- |
| C=CO[C@H](F)/C=C/CO | 0.000 |
| C=CO[C@H](F)/C=C\CO | 0.050 |